Geometry and vibrations of CN(C)[C@@H](CO)Cc1cccs1, C9H15NOS (computed, gas phase, Å, at the energy minimum)

27
C9H15NOS
C 1.3376 0.8501 -1.0883
N -0.1113 0.9467 -1.1841
C -0.6283 0.0396 -2.1949
C -0.8194 0.9031 0.0962
C -2.1330 1.6676 -0.0600
O -1.9141 2.9148 -0.6743
C -1.0938 -0.4834 0.6972
C 0.1443 -1.2147 1.1191
C 1.0676 -0.8385 2.0565
C 2.1570 -1.7457 2.1635
C 2.0420 -2.8026 1.3064
S 0.6088 -2.6933 0.3769
H 1.6917 -0.1586 -0.8470
H 1.6980 1.5343 -0.3225
H 1.7722 1.1445 -2.0439
H -1.7116 0.1248 -2.2611
H -0.3696 -1.0098 -2.0042
H -0.2113 0.3157 -3.1625
H -0.1994 1.4671 0.7971
H -2.8503 1.0689 -0.6357
H -2.5696 1.8449 0.9228
H -1.1760 2.7488 -1.2785
H -1.7413 -0.3467 1.5670
H -1.6620 -1.0854 -0.0139
H 0.9746 0.0637 2.6437
H 2.9849 -1.6208 2.8440
H 2.7123 -3.6353 1.1804

Harmonic vibrations (cm^-1): 50, 54, 76, 91, 151, 210, 212, 245, 255, 276, 297, 328, 396, 410, 487, 519, 564, 581, 590, 609, 703, 734, 750, 760, 840, 869, 892, 916, 983, 1029, 1066, 1073, 1077, 1097, 1103, 1119, 1128, 1153, 1192, 1208, 1228, 1273, 1279, 1295, 1328, 1361, 1373, 1393, 1415, 1446, 1454, 1476, 1478, 1484, 1489, 1503, 1516, 1527, 1532, 1576, 2979, 2984, 2994, 3034, 3049, 3073, 3078, 3081, 3088, 3120, 3123, 3202, 3223, 3256, 3685
Zero-point energy: 145.1 kcal/mol
Entropy at 298.15 K (vibrations below 60 cm^-1 counted as 60): 467.2 J/(mol K)
Rotational constants (GHz): 1.615, 0.476, 0.455